Calculated proton affinities of NC(CC=O)CCc1ccccc1 (isolated molecules, 298.15 K, from a machine-learned potential, ±0.6 kcal/mol):

| ion formed | atom | proton affinity (kcal/mol) |
| --- | --- | --- |
| [NH3+]C(CC=O)CCc1ccccc1 | N | 231.5 |